Reaction enthalpies from bond strengths, computed (gas phase, 298.15 K, bond dissociation enthalpies in kJ/mol, ±2 kJ/mol)

C=CC(N=C=O)C(C)=O + CCl (chloromethane) → C=CC (propene) + CC(=O)C(Cl)N=C=O: ΔH 2.5 kJ/mol
  broken: C-C in C=CC(N=C=O)C(C)=O 346.6, C-Cl in CCl (chloromethane) 349.7
  formed: C-C in C=CC (propene) 423.0, C-Cl in CC(=O)C(Cl)N=C=O 270.8

ClCCC=CBr + BrBr (bromine) → Br (hydrogen bromide) + ClCC(Br)C=CBr: ΔH -46.5 kJ/mol
  broken: H-C in ClCCC=CBr 354.2, Br-Br in BrBr (bromine) 192.5
  formed: H-Br in Br (hydrogen bromide) 364.7, C-Br in ClCC(Br)C=CBr 228.5